## Computed conformers (gas phase, atoms numbered as in the SMILES, hydrogens last, from a machine-learned potential, ±0.1 kcal/mol)

### Cc1ccc(C(=O)CCC(=O)C2CC2)cc1

conformer  shape                                                                                           ΔE (kcal/mol)
1          C4-C5-C6-O7 -2°; C5-C6-C8-C9 -176°; C6-C8-C9-C10 70°; C8-C9-C10-O11 14°; C9-C10-C12-C13 -149°   0.00
2          C4-C5-C6-O7 3°; C5-C6-C8-C9 177°; C6-C8-C9-C10 -69°; C8-C9-C10-O11 -18°; C9-C10-C12-C13 -141°   0.04
3          C4-C5-C6-O7 0°; C5-C6-C8-C9 -180°; C6-C8-C9-C10 -180°; C8-C9-C10-O11 0°; C9-C10-C12-C13 -147°   0.35
4          C4-C5-C6-O7 -175°; C5-C6-C8-C9 79°; C6-C8-C9-C10 -175°; C8-C9-C10-O11 6°; C9-C10-C12-C13 -148°  1.92

### CCOC(=O)OCN(C)C

conformer  shape                                                                                       ΔE (kcal/mol)
1          C1-C2-O3-C4 81°; C2-O3-C4-O5 2°; O3-C4-O6-C7 176°; C4-O6-C7-N8 -99°; O6-C7-N8-C9 -61°       0.00
2          C1-C2-O3-C4 180°; C2-O3-C4-O5 0°; O3-C4-O6-C7 -180°; C4-O6-C7-N8 -180°; O6-C7-N8-C9 65°     0.43
3          C1-C2-O3-C4 -82°; C2-O3-C4-O5 -2°; O3-C4-O6-C7 179°; C4-O6-C7-N8 180°; O6-C7-N8-C9 -65°     0.46
4          C1-C2-O3-C4 -179°; C2-O3-C4-O5 -179°; O3-C4-O6-C7 -178°; C4-O6-C7-N8 100°; O6-C7-N8-C9 62°  2.94
5          C1-C2-O3-C4 180°; C2-O3-C4-O5 0°; O3-C4-O6-C7 0°; C4-O6-C7-N8 180°; O6-C7-N8-C9 -65°        3.16

### CCc1cccc(OCOC(C)=O)c1

conformer  shape                                                                                          ΔE (kcal/mol)
1          C1-C2-C3-C4 95°; C6-C7-O8-C9 169°; C7-O8-C9-O10 74°; O8-C9-O10-C11 83°; C9-O10-C11-C12 -176°   0.00
2          C1-C2-C3-C4 -87°; C6-C7-O8-C9 -14°; C7-O8-C9-O10 76°; O8-C9-O10-C11 83°; C9-O10-C11-C12 -176°  0.01
3          C1-C2-C3-C4 92°; C6-C7-O8-C9 167°; C7-O8-C9-O10 76°; O8-C9-O10-C11 84°; C9-O10-C11-C12 -175°   0.01
4          C1-C2-C3-C4 89°; C6-C7-O8-C9 -11°; C7-O8-C9-O10 73°; O8-C9-O10-C11 82°; C9-O10-C11-C12 -176°   0.02
5          C1-C2-C3-C4 -91°; C6-C7-O8-C9 -14°; C7-O8-C9-O10 75°; O8-C9-O10-C11 82°; C9-O10-C11-C12 -176°  0.02

### C=C/C=C/CC#CC

conformer  shape                                 ΔE (kcal/mol)
1          C1-C2-C3-C4 180°; C3-C4-C5-C6 0°      0.00
2          C1-C2-C3-C4 -179°; C3-C4-C5-C6 -121°  0.64
3          C1-C2-C3-C4 35°; C3-C4-C5-C6 1°       2.98
4          C1-C2-C3-C4 36°; C3-C4-C5-C6 1°       2.99
5          C1-C2-C3-C4 35°; C3-C4-C5-C6 123°     3.58

### C=C/C=C\CC#CC

conformer  shape                                 ΔE (kcal/mol)
1          C1-C2-C3-C4 -180°; C3-C4-C5-C6 -118°  0.00
2          C1-C2-C3-C4 -40°; C3-C4-C5-C6 100°    2.15
3          C1-C2-C3-C4 40°; C3-C4-C5-C6 142°     2.55
4          C1-C2-C3-C4 40°; C3-C4-C5-C6 142°     2.55

### COC/C=C\C(=O)CCO

conformer  shape                                                                                                                       ΔE (kcal/mol)
1          C1-O2-C3-C4 -179°; O2-C3-C4-C5 178°; C4-C5-C6-O7 1°; C5-C6-C8-C9 -176°; C6-C8-C9-O10 -63°; hydrogen bond O10-H···O7 2.14 Å  0.00
2          C1-O2-C3-C4 75°; O2-C3-C4-C5 -170°; C4-C5-C6-O7 -9°; C5-C6-C8-C9 -177°; C6-C8-C9-O10 -64°; hydrogen bond O10-H···O7 2.16 Å  1.22
3          C1-O2-C3-C4 -179°; O2-C3-C4-C5 180°; C4-C5-C6-O7 0°; C5-C6-C8-C9 -179°; C6-C8-C9-O10 -180°                                  2.62
4          C1-O2-C3-C4 -164°; O2-C3-C4-C5 56°; C4-C5-C6-O7 46°; C5-C6-C8-C9 99°; C6-C8-C9-O10 -66°; hydrogen bond O10-H···O2 1.91 Å    2.97